Imine formation with methylamine with CN by substituent (computed, isolated molecules, 298.15 K, from a machine-learned potential, ±0.6 kcal/mol):

substituent	molecule	product	reaction enthalpy (kcal/mol)
carboxy	O=C(O)CC(=O)CCCO	CN=C(CCCO)CC(=O)O + O	-2.3
isopropenyl	C=C(C)CC(=O)CCCO	C=C(C)CC(CCCO)=NC + O	0.7
methylthio	CSCC(=O)CCCO	CN=C(CCCO)CSC + O	2.0
4-(trifluoromethyl)phenyl	O=C(CCCO)Cc1ccc(C(F)(F)F)cc1	CN=C(CCCO)Cc1ccc(C(F)(F)F)cc1 + O	-0.5
H	CC(=O)CCCO	CN=C(C)CCCO + O	-0.8
acetoxy	CC(=O)OCC(=O)CCCO	CN=C(CCCO)COC(C)=O + O	0.4
hydroxymethyl	O=C(CCO)CCCO	CN=C(CCO)CCCO + O	0.9
dimethylamino	CN(C)CC(=O)CCCO	CN=C(CCCO)CN(C)C + O	-0.5